**Enthalpies of isomers (computed, isolated molecules, 298.15 K)**

C5H4F3N3O (±0.5 kcal/mol):

isomer,enthalpy above the lowest of these (kcal/mol)
NC(=O)c1cc(C(F)(F)F)n[nH]1,13.9
Nc1ccnc(OC(F)(F)F)n1,7.1
Nc1nccc(OC(F)(F)F)n1,5.9
Nc1nc(=O)[nH]cc1C(F)(F)F,0.0

C5H10NO2P (±0.19 kcal/mol):

isomer,enthalpy above the lowest of these (kcal/mol)
CC(=O)O/N=C\P(C)C,0.2
CC(=O)O/N=C/P(C)C,0.0

C9H16FN (±0.2 kcal/mol):

isomer,enthalpy above the lowest of these (kcal/mol)
C=C[C@@H](CF)C[C@H](C=C)CN,2.3
C=C[C@H](CN)C[C@H](C=C)CF,0.0

C15H18F4O2S (±0.3 kcal/mol):

isomer,enthalpy above the lowest of these (kcal/mol)
CC(C)(C)Cc1cc2c(cc1OC(F)(F)F)[C@H](F)[C@H](O)SC2,0.6
CC(C)(C)Cc1cc2c(cc1OC(F)(F)F)[C@H](F)[C@@H](O)SC2,0.0

C13H14N6O2 (±0.3 kcal/mol):

isomer,enthalpy above the lowest of these (kcal/mol)
C#CN(C#C)Nc1nnccc1C(=N\OCC)/C(C)=N\O,4.1
C#CN(C#C)Nc1nnccc1C(=N/OCC)/C(C)=N/O,3.2
C#CN(C#C)Nc1nnccc1C(=N/OCC)/C(C)=N\O,2.4
C#CN(C#C)Nc1nnccc1C(=N\OCC)/C(C)=N/O,0.0

C12H16NP (±0.2 kcal/mol):

isomer,enthalpy above the lowest of these (kcal/mol)
CP(C)/C=C\[C@H]1C[C@H]1c1ccncc1,2.2
CP(C)/C=C/[C@H]1C[C@H]1c1ccncc1,1.5
CP(C)/C=C\[C@H]1C[C@@H]1c1ccncc1,0.7
CP(C)/C=C/[C@H]1C[C@@H]1c1ccncc1,0.0